# Electron affinities of radicals (calculated, isolated molecules, 298.15 K, from a machine-learned potential, ±0.6 kcal/mol)

| radical | anion | electron affinity (kcal/mol) |
| --- | --- | --- |
| COc1cccc(NC(=O)[CH]C(N)=O)c1 | COc1cccc(NC(=O)[CH-]C(N)=O)c1 | 66.6 |
| COc1cccc([N]C(=O)CC=O)c1 | COc1cccc([N-]C(=O)CC=O)c1 | 71.0 |
| COc1cccc([N]C(=O)CC(N)=O)c1 | COc1cccc([N-]C(=O)CC(N)=O)c1 | 73.3 |
| COc1cccc(NC(=O)[CH]C=O)c1 | COc1cccc(NC(=O)[CH-]C=O)c1 | 74.4 |
| COc1cccc(NC(=O)CC([NH])=O)c1 | COc1cccc(NC(=O)CC([NH-])=O)c1 | 86.8 |